# Reaction enthalpies from bond strengths (computed, isolated molecules, 298.15 K, bond dissociation enthalpies in kcal/mol, ±0.4 kcal/mol)

CC(=N)c1ccccc1 + N (ammonia) -> CN (methylamine) + N=Cc1ccccc1: ΔH 14.9 kcal/mol
  broken: C-C in CC(=N)c1ccccc1 88.9, N-H in N (ammonia) 107.2
  formed: C-N in CN (methylamine) 84.2, C-H in N=Cc1ccccc1 97.0

NS(=O)(=O)CC1CCC1 + CCl (chloromethane) -> CS(N)(=O)=O + ClCC1CCC1 (chloromethylcyclobutane): ΔH -1.4 kcal/mol
  broken: S-C in NS(=O)(=O)CC1CCC1 74.9, C-Cl in CCl (chloromethane) 83.6
  formed: S-C in CS(N)(=O)=O 75.5, C-Cl in ClCC1CCC1 (chloromethylcyclobutane) 84.4

COCCF + S (hydrogen sulfide) -> COCS + CF (fluoromethane): ΔH 5.3 kcal/mol
  broken: C-C in COCCF 87.8, S-H in S (hydrogen sulfide) 90.9
  formed: C-S in COCS 72.4, C-H in CF (fluoromethane) 101.0

C=CC(=O)CCN + [H][H] (hydrogen) -> CN (methylamine) + C=CC(C)=O: ΔH -6.9 kcal/mol
  broken: C-C in C=CC(=O)CCN 78.5, H-H in [H][H] (hydrogen) 104.1
  formed: C-H in CN (methylamine) 92.7, C-H in C=CC(C)=O 96.8

CC(=S)C#N + O (water) -> CC(O)=S + C#N (hydrogen cyanide): ΔH -3.2 kcal/mol
  broken: C-C in CC(=S)C#N 109.0, O-H in O (water) 118.6
  formed: C-O in CC(O)=S 104.5, C-H in C#N (hydrogen cyanide) 126.3